**Conformers, calculated (gas phase, atoms numbered as in the SMILES, hydrogens last, ±0.1 kcal/mol)**

CN(C)Cc1cc(C=O)c(NC(=O)CO)c(Cl)n1

conformer,shape,energy above the lowest (kcal/mol)
1,C1-N2-C4-C5 -72°; N2-C4-C5-C6 -29°; C6-C7-C8-O9 -169°; C7-C10-N11-C12 122°; C10-N11-C12-O13 5°; hydrogen bond N11-H···O9 2.02 Å; hydrogen bond O15-H···O13 2.04 Å,0.00
2,C1-N2-C4-C5 -165°; N2-C4-C5-C6 30°; C6-C7-C8-O9 -169°; C7-C10-N11-C12 123°; C10-N11-C12-O13 5°; hydrogen bond N11-H···O9 2.01 Å; hydrogen bond O15-H···O13 2.03 Å,0.05
3,C1-N2-C4-C5 65°; N2-C4-C5-C6 -89°; C6-C7-C8-O9 -14°; C7-C10-N11-C12 -52°; C10-N11-C12-O13 15°,1.00
4,C1-N2-C4-C5 -69°; N2-C4-C5-C6 103°; C6-C7-C8-O9 -16°; C7-C10-N11-C12 -51°; C10-N11-C12-O13 15°,1.24
5,C1-N2-C4-C5 -69°; N2-C4-C5-C6 104°; C6-C7-C8-O9 14°; C7-C10-N11-C12 51°; C10-N11-C12-O13 -15°,1.30

CC(=O)NCC(C)(C)C1CC1

conformer,shape,energy above the lowest (kcal/mol)
1,C1-C2-N4-C5 174°; C2-N4-C5-C6 -104°; N4-C5-C6-C7 -180°; C5-C6-C9-C10 90°,0.00
2,C1-C2-N4-C5 178°; C2-N4-C5-C6 -98°; N4-C5-C6-C7 -65°; C5-C6-C9-C10 -167°,0.39
3,C1-C2-N4-C5 179°; C2-N4-C5-C6 -102°; N4-C5-C6-C7 63°; C5-C6-C9-C10 -147°,0.40
4,C1-C2-N4-C5 178°; C2-N4-C5-C6 103°; N4-C5-C6-C7 -60°; C5-C6-C9-C10 82°,0.55
5,C1-C2-N4-C5 179°; C2-N4-C5-C6 -103°; N4-C5-C6-C7 -60°; C5-C6-C9-C10 79°,0.93